## Enthalpies of isomers of C8H12O (computed, isolated molecules, 298.15 K, machine-learned potential, ±1.7 kJ/mol)

isomer: relative enthalpy (kJ/mol)
CC(C)C=C=CCC=O: 27.4
C=C(C)C(=C)/C=C/CO: 13.6
C#CC[C@@H](C)CC(C)=O: 0.0